**Proton affinities (calculated, gas phase, 298.15 K, from a machine-learned potential, ±0.02 eV)**

NCC1CCC(N)CC1:

ion formed	atom	proton affinity (eV)
NCC1CCC([NH3+])CC1	N	10.047
NC1CCC(C[NH3+])CC1	N	10.007

CC1CCNC1[N+](=O)[O-]:

ion formed	atom	proton affinity (eV)
CC1CC[NH2+]C1[N+](=O)[O-]	N	9.159

C=C(C)C(C)=O:

ion formed	atom	proton affinity (eV)
C=C(C)C(C)=[OH+]	O	8.695